A distorted molecule: computed positions (pm), displacements from the relaxed shape (pm), forces (nN, ±0.014) and work on the way back, half of force times distance (zJ); atoms in the order of the SMILES, hydrogens last

# c1cc(C2CCC2)ccn1

atom	x (pm)	y (pm)	z (pm)	dx (pm)	dy (pm)	dz (pm)	Fx (nN)	Fy (nN)	Fz (nN)	work (zJ)
C1	-0.1	-293.9	112.5	0.0	0.0	0.0	-2.568	-3.363	-1.048	0
C2	-54.6	-199.3	26.4	0.0	0.0	0.0	-0.266	-0.248	-0.146	0
C3	-2.7	-70.2	24.4	0.0	0.0	0.0	-1.333	1.615	-1.859	0
C4	-57.9	34.9	-66.5	0.0	0.0	0.0	-0.303	-0.203	-0.151	0
C5	37.4	113.4	-160.2	0.0	0.0	0.0	0.004	-0.025	-0.006	0
C6	-50.2	238.3	-137.2	0.0	0.0	0.0	0.021	0.050	0.007	0
C7	-101.8	171.6	-7.9	0.0	0.0	0.0	0.025	-0.022	-0.004	0
C8	103.2	-43.9	111.2	0.0	0.0	0.0	-5.759	7.196	-8.027	0
C9	126.2	-150.7	173.2	-24.6	-5.8	-20.3	19.110	3.504	16.148	409
N10	101.2	-269.1	195.7	0.0	0.0	0.0	-5.255	-7.489	-1.947	0
H11	-39.8	-394.6	114.7	0.0	0.0	0.0	-0.234	-0.017	-0.210	0
H12	-136.9	-226.4	-38.4	0.0	0.0	0.0	0.049	-0.014	0.045	0
H13	-139.7	-7.0	-125.2	0.0	0.0	0.0	-0.047	0.045	-0.062	0
H14	49.7	76.2	-261.7	0.0	0.0	0.0	0.011	0.000	0.032	0
H15	135.5	125.0	-114.2	0.0	0.0	0.0	0.022	0.013	-0.009	0
H16	-0.5	334.6	-128.7	0.0	0.0	0.0	-0.012	-0.037	0.008	0
H17	-129.0	245.3	-211.9	0.0	0.0	0.0	0.003	-0.007	0.007	0
H18	-39.7	198.3	77.6	0.0	0.0	0.0	-0.005	0.024	0.012	0
H19	-206.5	183.5	18.9	0.0	0.0	0.0	0.015	-0.010	0.009	0
H20	148.9	54.1	115.5	0.0	0.0	0.0	0.370	-0.730	0.616	0
H21	232.9	-125.7	261.3	0.0	0.0	0.0	-3.849	-0.279	-3.414	0

Sum of the work: 409 zJ. Energy above the relaxed shape: 476 zJ